Computed acidities (gas phase, 298.15 K, machine-learned potential, ±2 kJ/mol)

Nc1cccc2cc(Br)[nH]c12

{"ion_formed": "Nc1cccc2cc(Br)[n-]c12", "atom": "N", "deprotonation_enthalpy_kj_per_mol": 1407}
{"ion_formed": "[NH-]c1cccc2cc(Br)[nH]c12", "atom": "N", "deprotonation_enthalpy_kj_per_mol": 1493}

CC(=O)c1cc2ccc(Br)cc2o1

{"ion_formed": "[CH2-]C(=O)c1cc2ccc(Br)cc2o1", "atom": "C", "deprotonation_enthalpy_kj_per_mol": 1479}

C=CC(=S)CCC(C)=O

{"ion_formed": "C=CC(=S)C[CH-]C(C)=O", "atom": "C", "deprotonation_enthalpy_kj_per_mol": 1468}
{"ion_formed": "C=CC(=S)CCC([CH2-])=O", "atom": "C", "deprotonation_enthalpy_kj_per_mol": 1495}

C[Si](C)(C)C(C[N+](=O)[O-])=NO

{"ion_formed": "C[Si](C)(C)C([CH-][N+](=O)[O-])=NO", "atom": "C", "deprotonation_enthalpy_kj_per_mol": 1395}
{"ion_formed": "C[Si](C)(C)C(C[N+](=O)[O-])=N[O-]", "atom": "O", "deprotonation_enthalpy_kj_per_mol": 1430}

NC(=O)C1CCN(Cl)C(=O)C1

{"ion_formed": "[NH-]C(=O)C1CCN(Cl)C(=O)C1", "atom": "N", "deprotonation_enthalpy_kj_per_mol": 1456}
{"ion_formed": "NC(=O)C1[CH-]C(=O)N(Cl)CC1", "atom": "C", "deprotonation_enthalpy_kj_per_mol": 1481}
{"ion_formed": "NC(=O)[C-]1CCN(Cl)C(=O)C1", "atom": "C", "deprotonation_enthalpy_kj_per_mol": 1513}

Cc1cccc(O)c1Cl

{"ion_formed": "Cc1cccc([O-])c1Cl", "atom": "O", "deprotonation_enthalpy_kj_per_mol": 1444}

CC(=O)Oc1cccc2ccc(S)cc12

{"ion_formed": "CC(=O)Oc1cccc2ccc([S-])cc12", "atom": "S", "deprotonation_enthalpy_kj_per_mol": 1393}
{"ion_formed": "[CH2-]C(=O)Oc1cccc2ccc(S)cc12", "atom": "C", "deprotonation_enthalpy_kj_per_mol": 1495}

COC(=O)c1ccc(C(=O)OO)cc1

{"ion_formed": "COC(=O)c1ccc(C(=O)O[O-])cc1", "atom": "O", "deprotonation_enthalpy_kj_per_mol": 1472}

NC1CCC(S)C1

{"ion_formed": "NC1CCC([S-])C1", "atom": "S", "deprotonation_enthalpy_kj_per_mol": 1473}

CON=Cc1cnn[nH]1

{"ion_formed": "CON=Cc1cnn[n-]1", "atom": "N", "deprotonation_enthalpy_kj_per_mol": 1399}

CN(C)c1cnccc1S

{"ion_formed": "CN(C)c1cnccc1[S-]", "atom": "S", "deprotonation_enthalpy_kj_per_mol": 1398}